Calculated reaction energies (isolated molecules, 298.15 K, ±0.8 kcal/mol)

reaction,type,heat of reaction (kcal/mol),Gibbs energy of reaction (kcal/mol),log10 K
CC(=O)c1cc(N(C)C)ccc1C1CC1 + [H][H] (hydrogen) -> CC(=O)c1cc(N(C)C)ccc1C(C)C,opening of the three-membered ring with hydrogen,-36.4,-28.4,20.8